# Bonds broken and formed (calculated, gas phase, 298.15 K, bond dissociation enthalpies in kJ/mol, ±2 kJ/mol)

O=C1CCC(Br)CC1Br + Cl -> O=C1CCC(Br)C(Cl)C1Br + [H][H]; broken C-H in O=C1CCC(Br)CC1Br 398.3, Cl-H in Cl 431.1; formed C-Cl in O=C1CCC(Br)C(Cl)C1Br 323.9, H-H in [H][H] 435.4; ΔH 829.4 - 759.3 = 70.1 kJ/mol